Conformers, calculated (gas phase, atoms numbered as in the SMILES, hydrogens last, machine-learned potential, ±0.1 kcal/mol)

CN(C)C/C=C/S:

| conformer | shape | relative energy (kcal/mol) |
| --- | --- | --- |
| 1 | C1-N2-C4-C5 170°; N2-C4-C5-C6 125°; C5-C6-S7-H18 0° | 0.00 |
| 2 | C1-N2-C4-C5 66°; N2-C4-C5-C6 -128°; C5-C6-S7-H18 -152° | 0.20 |
| 3 | C1-N2-C4-C5 163°; N2-C4-C5-C6 -17°; C5-C6-S7-H18 3° | 0.85 |
| 4 | C1-N2-C4-C5 76°; N2-C4-C5-C6 17°; C5-C6-S7-H18 -177° | 1.08 |
| 5 | C1-N2-C4-C5 -61°; N2-C4-C5-C6 115°; C5-C6-S7-H18 1° | 1.40 |

Cc1nc(NC(=O)[C@@H]2CCCC[C@@H]2C(F)F)co1:

| conformer | shape | relative energy (kcal/mol) |
| --- | --- | --- |
| 1 | N3-C4-N5-C6 -179°; C4-N5-C6-O7 0°; N5-C6-C8-C9 -71°; C12-C13-C14-F15 -177°; C6 on C8 axial; C14 on C13 equatorial | 0.00 |
| 2 | N3-C4-N5-C6 176°; C4-N5-C6-O7 6°; N5-C6-C8-C9 -130°; C12-C13-C14-F15 -60°; C6 on C8 axial; C14 on C13 equatorial | 1.42 |
| 3 | N3-C4-N5-C6 -179°; C4-N5-C6-O7 1°; N5-C6-C8-C9 2°; C12-C13-C14-F15 55°; C6 on C8 equatorial; C14 on C13 axial | 1.95 |
| 4 | N3-C4-N5-C6 177°; C4-N5-C6-O7 1°; N5-C6-C8-C9 -142°; C12-C13-C14-F15 62°; C6 on C8 equatorial; C14 on C13 axial | 2.88 |
| 5 | N3-C4-N5-C6 -178°; C4-N5-C6-O7 -4°; N5-C6-C8-C9 7°; C12-C13-C14-F15 180°; C6 on C8 equatorial; C14 on C13 axial | 3.36 |

Cc1nc(NC(=O)[C@@H]2CCCC[C@H]2C(F)F)co1:

| conformer | shape | relative energy (kcal/mol) |
| --- | --- | --- |
| 1 | N3-C4-N5-C6 179°; C4-N5-C6-O7 -1°; N5-C6-C8-C9 -68°; C12-C13-C14-F15 67°; C6 on C8 axial; C14 on C13 axial | 0.00 |
| 2 | N3-C4-N5-C6 -180°; C4-N5-C6-O7 0°; N5-C6-C8-C9 -56°; C12-C13-C14-F15 61°; C6 on C8 axial; C14 on C13 axial | 0.75 |
| 3 | N3-C4-N5-C6 179°; C4-N5-C6-O7 0°; N5-C6-C8-C9 -63°; C12-C13-C14-F15 61°; C6 on C8 axial; C14 on C13 axial | 0.77 |
| 4 | N3-C4-N5-C6 -180°; C4-N5-C6-O7 1°; N5-C6-C8-C9 -164°; C12-C13-C14-F15 -55°; C6 on C8 axial; C14 on C13 axial | 2.35 |